Reaction enthalpies from bond strengths (computed, isolated molecules, 298.15 K, bond dissociation enthalpies in kcal/mol, machine-learned potential, ±0.5 kcal/mol):

C=CCN=CCOC + water, O → COCC=NCO + ethylene, C=C; broken C-C in C=CCN=CCOC 88.4, O-H in water, O 118.6; formed C-O in COCC=NCO 84.9, C-H in ethylene, C=C 110.5; ΔH 207.0 - 195.4 = 11.6 kcal/mol

C=CCN=CCOC(C)=O + hydrogen chloride, Cl → C=CC(Cl)N=CCOC(C)=O + hydrogen, [H][H]; broken C-H in C=CCN=CCOC(C)=O 81.2, Cl-H in hydrogen chloride, Cl 103.0; formed C-Cl in C=CC(Cl)N=CCOC(C)=O 64.9, H-H in hydrogen, [H][H] 104.1; ΔH 184.2 - 169.0 = 15.2 kcal/mol

C=CCN=CCS(C)(=O)=O + hydrogen, [H][H] → CS(=O)(=O)CC=N + propene, C=CC; broken N-C in C=CCN=CCS(C)(=O)=O 62.5, H-H in hydrogen, [H][H] 104.1; formed N-H in CS(=O)(=O)CC=N 91.5, C-H in propene, C=CC 87.4; ΔH 166.6 - 178.9 = -12.3 kcal/mol

CC(=O)CC=NCCl + hydrogen sulfide, S → methanethiol, CS + O=CCC=NCCl; broken C-C in CC(=O)CC=NCCl 85.5, S-H in hydrogen sulfide, S 90.9; formed C-S in methanethiol, CS 74.4, C-H in O=CCC=NCCl 89.7; ΔH 176.4 - 164.1 = 12.3 kcal/mol

CC(=O)CC=NCF + hydrogen fluoride, F → CC(=O)F + CC=NCF; broken C-C in CC(=O)CC=NCF 71.7, F-H in hydrogen fluoride, F 136.3; formed C-F in CC(=O)F 121.7, C-H in CC=NCF 91.3; ΔH 208.0 - 213.0 = -5.0 kcal/mol

CC(=O)CC=NCN + hydrogen fluoride, F → CC(=O)CF + C=NCN; broken C-C in CC(=O)CC=NCN 83.9, F-H in hydrogen fluoride, F 136.3; formed C-F in CC(=O)CF 104.7, C-H in C=NCN 96.8; ΔH 220.2 - 201.5 = 18.7 kcal/mol